Conformers (calculated, gas phase, atoms numbered as in the SMILES, hydrogens last, ±0.004 eV):

COCNC(=O)OCOC(C)=O

| conformer | shape | ΔE (eV) |
| --- | --- | --- |
| 1 | C1-O2-C3-N4 71°; O2-C3-N4-C5 -99°; C3-N4-C5-O6 -7°; N4-C5-O7-C8 -175°; C5-O7-C8-O9 82° | 0.000 |
| 2 | C1-O2-C3-N4 70°; O2-C3-N4-C5 -99°; C3-N4-C5-O6 -8°; N4-C5-O7-C8 174°; C5-O7-C8-O9 -85° | 0.004 |
| 3 | C1-O2-C3-N4 -70°; O2-C3-N4-C5 99°; C3-N4-C5-O6 8°; N4-C5-O7-C8 -175°; C5-O7-C8-O9 84° | 0.048 |
| 4 | C1-O2-C3-N4 177°; O2-C3-N4-C5 -85°; C3-N4-C5-O6 -16°; N4-C5-O7-C8 173°; C5-O7-C8-O9 -85° | 0.072 |
| 5 | C1-O2-C3-N4 -176°; O2-C3-N4-C5 76°; C3-N4-C5-O6 -165°; N4-C5-O7-C8 176°; C5-O7-C8-O9 -82° | 0.174 |

COCOC(=O)NCC(N)=O

| conformer | shape | ΔE (eV) |
| --- | --- | --- |
| 1 | C1-O2-C3-O4 -69°; O2-C3-O4-C5 -83°; C3-O4-C5-O6 -10°; O4-C5-N7-C8 -180°; C5-N7-C8-C9 81°; hydrogen bond N10-H···O6 2.06 Å | 0.000 |
| 2 | C1-O2-C3-O4 -71°; O2-C3-O4-C5 179°; C3-O4-C5-O6 1°; O4-C5-N7-C8 -179°; C5-N7-C8-C9 -82°; hydrogen bond N10-H···O6 2.07 Å | 0.052 |
| 3 | C1-O2-C3-O4 -71°; O2-C3-O4-C5 174°; C3-O4-C5-O6 2°; O4-C5-N7-C8 179°; C5-N7-C8-C9 -81°; hydrogen bond N10-H···O6 2.07 Å | 0.053 |
| 4 | C1-O2-C3-O4 -71°; O2-C3-O4-C5 -180°; C3-O4-C5-O6 1°; O4-C5-N7-C8 -179°; C5-N7-C8-C9 178° | 0.089 |
| 5 | C1-O2-C3-O4 -70°; O2-C3-O4-C5 179°; C3-O4-C5-O6 1°; O4-C5-N7-C8 178°; C5-N7-C8-C9 -174° | 0.090 |

COCOC(=O)NCC=O

| conformer | shape | ΔE (eV) |
| --- | --- | --- |
| 1 | C1-O2-C3-O4 -68°; O2-C3-O4-C5 -89°; C3-O4-C5-O6 -8°; O4-C5-N7-C8 175°; C5-N7-C8-C9 -174° | 0.000 |
| 2 | C1-O2-C3-O4 71°; O2-C3-O4-C5 -177°; C3-O4-C5-O6 -1°; O4-C5-N7-C8 -165°; C5-N7-C8-C9 90° | 0.076 |
| 3 | C1-O2-C3-O4 72°; O2-C3-O4-C5 -152°; C3-O4-C5-O6 -1°; O4-C5-N7-C8 165°; C5-N7-C8-C9 -89° | 0.089 |
| 4 | C1-O2-C3-O4 -71°; O2-C3-O4-C5 173°; C3-O4-C5-O6 0°; O4-C5-N7-C8 -5°; C5-N7-C8-C9 -175° | 0.107 |
| 5 | C1-O2-C3-O4 69°; O2-C3-O4-C5 136°; C3-O4-C5-O6 5°; O4-C5-N7-C8 4°; C5-N7-C8-C9 178° | 0.125 |

COCOC(=O)NCCN

| conformer | shape | ΔE (eV) |
| --- | --- | --- |
| 1 | C1-O2-C3-O4 67°; O2-C3-O4-C5 86°; C3-O4-C5-O6 9°; O4-C5-N7-C8 -174°; C5-N7-C8-C9 81° | 0.000 |
| 2 | C1-O2-C3-O4 71°; O2-C3-O4-C5 -174°; C3-O4-C5-O6 -1°; O4-C5-N7-C8 172°; C5-N7-C8-C9 163° | 0.006 |
| 3 | C1-O2-C3-O4 -75°; O2-C3-O4-C5 100°; C3-O4-C5-O6 4°; O4-C5-N7-C8 180°; C5-N7-C8-C9 -79° | 0.006 |
| 4 | C1-O2-C3-O4 -78°; O2-C3-O4-C5 101°; C3-O4-C5-O6 2°; O4-C5-N7-C8 10°; C5-N7-C8-C9 94° | 0.057 |
| 5 | C1-O2-C3-O4 72°; O2-C3-O4-C5 -179°; C3-O4-C5-O6 -1°; O4-C5-N7-C8 14°; C5-N7-C8-C9 -172° | 0.064 |

COCOC(=O)NCNC(C)=O

| conformer | shape | ΔE (eV) |
| --- | --- | --- |
| 1 | C1-O2-C3-O4 -74°; O2-C3-O4-C5 102°; C3-O4-C5-O6 2°; O4-C5-N7-C8 -168°; C5-N7-C8-N9 68° | 0.000 |
| 2 | C1-O2-C3-O4 -70°; O2-C3-O4-C5 -177°; C3-O4-C5-O6 1°; O4-C5-N7-C8 -168°; C5-N7-C8-N9 69° | 0.043 |
| 3 | C1-O2-C3-O4 70°; O2-C3-O4-C5 175°; C3-O4-C5-O6 0°; O4-C5-N7-C8 168°; C5-N7-C8-N9 -68° | 0.044 |
| 4 | C1-O2-C3-O4 71°; O2-C3-O4-C5 -171°; C3-O4-C5-O6 -1°; O4-C5-N7-C8 -168°; C5-N7-C8-N9 69° | 0.049 |
| 5 | C1-O2-C3-O4 72°; O2-C3-O4-C5 180°; C3-O4-C5-O6 -2°; O4-C5-N7-C8 15°; C5-N7-C8-N9 69° | 0.126 |

COCOC(=O)NCS

| conformer | shape | ΔE (eV) |
| --- | --- | --- |
| 1 | C1-O2-C3-O4 -74°; O2-C3-O4-C5 101°; C3-O4-C5-O6 4°; O4-C5-N7-C8 168°; C5-N7-C8-S9 -71° | 0.000 |
| 2 | C1-O2-C3-O4 68°; O2-C3-O4-C5 86°; C3-O4-C5-O6 8°; O4-C5-N7-C8 -167°; C5-N7-C8-S9 74° | 0.019 |
| 3 | C1-O2-C3-O4 -72°; O2-C3-O4-C5 171°; C3-O4-C5-O6 0°; O4-C5-N7-C8 168°; C5-N7-C8-S9 -73° | 0.057 |
| 4 | C1-O2-C3-O4 75°; O2-C3-O4-C5 -100°; C3-O4-C5-O6 -6°; O4-C5-N7-C8 -16°; C5-N7-C8-S9 -69° | 0.061 |
| 5 | C1-O2-C3-O4 75°; O2-C3-O4-C5 -102°; C3-O4-C5-O6 0°; O4-C5-N7-C8 -8°; C5-N7-C8-S9 165° | 0.157 |